**Calculated conformers of CO[C@](N)(O)Cc1ccco1 (isolated molecules, atoms numbered as in the SMILES, hydrogens last, ±0.1 kcal/mol)**

| conformer | shape | ΔE (kcal/mol) |
| --- | --- | --- |
| 1 | C1-O2-C3-N4 66°; O2-C3-N4-H15 171°; O2-C3-O5-H17 89°; O2-C3-C6-C7 -172°; C3-C6-C7-C8 -93° | 0.00 |
| 2 | C1-O2-C3-N4 63°; O2-C3-N4-H15 171°; O2-C3-O5-H17 85°; O2-C3-C6-C7 -68°; C3-C6-C7-C8 88° | 0.39 |
| 3 | C1-O2-C3-N4 175°; O2-C3-N4-H15 37°; O2-C3-O5-H17 78°; O2-C3-C6-C7 -170°; C3-C6-C7-C8 -93° | 0.64 |
| 4 | C1-O2-C3-N4 -62°; O2-C3-N4-H15 180°; O2-C3-O5-H17 -54°; O2-C3-C6-C7 58°; C3-C6-C7-C8 86° | 0.70 |
| 5 | C1-O2-C3-N4 174°; O2-C3-N4-H15 74°; O2-C3-O5-H17 146°; O2-C3-C6-C7 -58°; C3-C6-C7-C8 -97° | 0.71 |